Isomers, calculated (gas phase, 298.15 K, from a machine-learned potential, ±1.2 kJ/mol)

C3H2N4

isomer,relative enthalpy (kJ/mol)
N#C/C=C/N=[N+]=[N-],0.0
C#Cc1nnn[nH]1,61.0

C9H11NO2

isomer,relative enthalpy (kJ/mol)
C=C/C=C(/CC=C)C(=O)C(N)=O,9.6
C=C/C=C(\CC=C)C(=O)C(N)=O,0.0